Calculated bond lengths and angles (gas phase, atoms numbered as in the SMILES, hydrogens last)

**O=C(B(O)O)C(=O)C1CC1**

bond,length (Å)
O1=C2,1.220
C2-B3,1.623
B3-O4,1.349
B3-O5,1.344
C2-C6,1.535
C6=O7,1.222
C6-C8,1.466
C8-C9,1.519
C9-C10,1.480
C10-C8,1.519
O4-H11,0.962
O5-H12,0.966
C8-H13,1.077
C9-H14,1.079
C9-H15,1.078
C10-H16,1.078
C10-H17,1.079

angle,value (degrees)
O1-C2-B3,120.1
O1-C2-C6,119.1
B3-C2-C6,120.8
C2-B3-O4,116.5
C2-B3-O5,122.5
O4-B3-O5,120.9
C2-C6-O7,118.1
C2-C6-C8,118.3
O7-C6-C8,123.6
C6-C8-C9,116.4
C6-C8-C10,116.3
C9-C8-C10,58.3
C8-C9-C10,60.9
C9-C10-C8,60.8

**COC1=CCC[C@H]1Br**

bond,length (Å)
C1-O2,1.417
O2-C3,1.344
C3=C4,1.342
C4-C5,1.505
C5-C6,1.538
C6-C7,1.524
C7-Br8,1.976
C7-C3,1.489
C1-H9,1.084
C1-H10,1.091
C1-H11,1.091
C4-H12,1.079
C5-H13,1.093
C5-H14,1.089
C6-H15,1.086
C6-H16,1.091
C7-H17,1.084

angle,value (degrees)
C1-O2-C3,114.6
O2-C3-C4,130.9
O2-C3-C7,116.9
C4-C3-C7,112.1
C3-C4-C5,110.4
C4-C5-C6,102.9
C5-C6-C7,104.9
C6-C7-Br8,111.4
C6-C7-C3,103.2
Br8-C7-C3,108.9

**C[C@H]1CC[C@H]1[C@H]1CO1**

bond,length (Å)
C1-C2,1.513
C2-C3,1.545
C3-C4,1.543
C4-C5,1.547
C5-C6,1.499
C6-C7,1.460
C7-O8,1.432
C5-C2,1.560
O8-C6,1.434
C1-H9,1.090
C1-H10,1.090
C1-H11,1.091
C2-H12,1.091
C3-H13,1.088
C3-H14,1.089
C4-H15,1.088
C4-H16,1.087
C5-H17,1.092
C6-H18,1.086
C7-H19,1.082
C7-H20,1.083

angle,value (degrees)
C1-C2-C3,118.4
C1-C2-C5,119.5
C3-C2-C5,88.5
C2-C3-C4,89.0
C3-C4-C5,89.0
C4-C5-C6,115.1
C4-C5-C2,88.3
C6-C5-C2,113.8
C5-C6-C7,123.1
C5-C6-O8,117.4
C7-C6-O8,59.3
C6-C7-O8,59.4
C7-O8-C6,61.3

**C[C@H]1CC[C@@H]1[C@@H]1CO1**

bond,length (Å)
C1-C2,1.511
C2-C3,1.544
C3-C4,1.544
C4-C5,1.543
C5-C6,1.494
C6-C7,1.461
C7-O8,1.431
C5-C2,1.549
O8-C6,1.432
C1-H9,1.091
C1-H10,1.091
C1-H11,1.090
C2-H12,1.092
C3-H13,1.091
C3-H14,1.087
C4-H15,1.089
C4-H16,1.087
C5-H17,1.094
C6-H18,1.086
C7-H19,1.082
C7-H20,1.083

angle,value (degrees)
C1-C2-C3,119.2
C1-C2-C5,118.8
C3-C2-C5,87.9
C2-C3-C4,88.6
C3-C4-C5,88.2
C4-C5-C6,119.3
C4-C5-C2,88.5
C6-C5-C2,117.9
C5-C6-C7,122.1
C5-C6-O8,116.1
C7-C6-O8,59.3
C6-C7-O8,59.3
C7-O8-C6,61.4

**ClCCO/C=C/Cc1ccccc1**

bond,length (Å)
Cl1-C2,1.780
C2-C3,1.509
C3-O4,1.414
O4-C5,1.359
C5=C6,1.334
C6-C7,1.502
C7-C8,1.509
C8:C9,1.393
C9:C10,1.392
C10:C11,1.389
C11:C12,1.392
C12:C13,1.389
C13:C8,1.395
C2-H14,1.085
C2-H15,1.085
C3-H16,1.093
C3-H17,1.093
C5-H18,1.082
C6-H19,1.082
C7-H20,1.091
C7-H21,1.092
C9-H22,1.083
C10-H23,1.081
C11-H24,1.081
C12-H25,1.081
C13-H26,1.083

angle,value (degrees)
Cl1-C2-C3,109.0
C2-C3-O4,106.3
C3-O4-C5,115.7
O4-C5-C6,127.6
C5-C6-C7,121.9
C6-C7-C8,111.9
C7-C8-C9,121.0
C7-C8-C13,120.3
C9-C8-C13,118.7
C8-C9-C10,120.8
C9-C10-C11,120.1
C10-C11-C12,119.6
C11-C12-C13,120.1
C12-C13-C8,120.8